## Calculated enthalpies of isomers (gas phase, 298.15 K)

### C12H12F2N4O2 (±4 kJ/mol)

| isomer | relative enthalpy (kJ/mol) |
| --- | --- |
| Cc1nc(NC(=O)c2cccnc2)n(C(F)F)c1CO | 0.0 |
| CN(C)c1c(O)c(C(N)=O)cc2cc(C(F)F)nnc12 | 61.4 |
| CC(=O)NCNc1cn(C=O)c(C(F)F)c1/C=C\C#N | 68.7 |
| CC(=O)c1ccc2c(NO)c(C(F)F)cc(NN)c2n1 | 220.4 |
| C[C@H](Oc1nc(C(F)F)no1)C1Cc2cnncc2C1 | 242.1 |

### C13H16O (±1 kJ/mol)

| isomer | relative enthalpy (kJ/mol) |
| --- | --- |
| C=C[C@H](CC)O/C=C\c1ccccc1 | 0.0 |
| C=C[C@H](CC)O/C=C/c1ccccc1 | 4.0 |